Computed conformers (isolated molecules, atoms numbered as in the SMILES, hydrogens last, machine-learned potential, ±0.1 kcal/mol)

CC(C)[C@@H]1C[C@@H](N[C@@H]2CO[C@@H](C(C)(C)C)C2)[C@H]1Cl

| conformer | shape | energy above the lowest (kcal/mol) |
| --- | --- | --- |
| 1 | C1-C2-C4-C5 170°; C5-C6-N7-C8 -169°; C6-N7-C8-C9 -63°; O10-C11-C12-C13 -175° | 0.00 |
| 2 | C1-C2-C4-C5 178°; C5-C6-N7-C8 -87°; C6-N7-C8-C9 -76°; O10-C11-C12-C13 179° | 0.50 |
| 3 | C1-C2-C4-C5 169°; C5-C6-N7-C8 -62°; C6-N7-C8-C9 -72°; O10-C11-C12-C13 63° | 0.93 |
| 4 | C1-C2-C4-C5 179°; C5-C6-N7-C8 -105°; C6-N7-C8-C9 -178°; O10-C11-C12-C13 -60° | 1.00 |
| 5 | C1-C2-C4-C5 169°; C5-C6-N7-C8 -172°; C6-N7-C8-C9 78°; O10-C11-C12-C13 -174° | 1.20 |

CC(C)[C@@H]1C[C@H](N[C@@H]2CO[C@@H](C(C)(C)C)C2)[C@@H]1Cl

| conformer | shape | energy above the lowest (kcal/mol) |
| --- | --- | --- |
| 1 | C1-C2-C4-C5 172°; C5-C6-N7-C8 169°; C6-N7-C8-C9 -179°; O10-C11-C12-C13 -63° | 0.00 |
| 2 | C1-C2-C4-C5 -64°; C5-C6-N7-C8 -174°; C6-N7-C8-C9 -79°; O10-C11-C12-C13 -57° | 0.15 |
| 3 | C1-C2-C4-C5 173°; C5-C6-N7-C8 -176°; C6-N7-C8-C9 -79°; O10-C11-C12-C13 -176° | 0.16 |
| 4 | C1-C2-C4-C5 173°; C5-C6-N7-C8 60°; C6-N7-C8-C9 -177°; O10-C11-C12-C13 -175° | 1.70 |
| 5 | C1-C2-C4-C5 -63°; C5-C6-N7-C8 172°; C6-N7-C8-C9 45°; O10-C11-C12-C13 63° | 2.00 |

CC(=O)OC[C@@H](C=O)CC(=O)O

| conformer | shape | energy above the lowest (kcal/mol) |
| --- | --- | --- |
| 1 | C1-C2-O4-C5 180°; C2-O4-C5-C6 90°; O4-C5-C6-C7 -72°; C5-C6-C7-O8 126°; C5-C6-C9-C10 69° | 0.00 |
| 2 | C1-C2-O4-C5 180°; C2-O4-C5-C6 -84°; O4-C5-C6-C7 172°; C5-C6-C7-O8 109°; C5-C6-C9-C10 171° | 1.00 |
| 3 | C1-C2-O4-C5 -178°; C2-O4-C5-C6 77°; O4-C5-C6-C7 -80°; C5-C6-C7-O8 130°; C5-C6-C9-C10 -58°; hydrogen bond O12-H···O8 1.80 Å | 1.17 |
| 4 | C1-C2-O4-C5 -179°; C2-O4-C5-C6 84°; O4-C5-C6-C7 60°; C5-C6-C7-O8 104°; C5-C6-C9-C10 173° | 1.42 |
| 5 | C1-C2-O4-C5 -178°; C2-O4-C5-C6 174°; O4-C5-C6-C7 -70°; C5-C6-C7-O8 -12°; C5-C6-C9-C10 71° | 1.87 |